**Enthalpies of homolysis, computed (isolated molecules, 298.15 K, ±0.5 kcal/mol)**

**CSCC(=O)OCCl**

bond: radicals formed | enthalpy of homolysis (kcal/mol)
- C-H: CSCC(=O)O[CH]Cl + [H] | 98.7
- C-O: CSC[C]=O + [O]CCl | 95.9
- C-H: [CH2]SCC(=O)OCCl + [H] | 94.9
- C-C: [CH2]SC + O=[C]OCCl | 85.8
- C-H: CS[CH]C(=O)OCCl + [H] | 85.2
- C-O: CSCC([O])=O + [CH2]Cl | 83.4
- C-Cl: [CH2]OC(=O)CSC + [Cl] | 82.5
- C-S: [CH3] + O=C(C[S])OCCl | 75.5
- C-S: C[S] + [CH2]C(=O)OCCl | 68.1

**CC(=O)CO[SiH2]C(N)=O**

- O-Si: CC(=O)C[O] + NC(=O)[SiH2] | 116.5
- N-H: CC(=O)CO[SiH2]C([NH])=O + [H] | 104.8
- C-H: [CH2]C(=O)CO[SiH2]C(N)=O + [H] | 96.6
- Si-H: CC(=O)CO[SiH]C(N)=O + [H] | 92.9
- C-N: CC(=O)CO[SiH2][C]=O + [NH2] | 92.1
- C-C: [CH3] + NC(=O)[SiH2]OC[C]=O | 86.9
- C-O: [CH2]C(C)=O + NC(=O)[SiH2][O] | 84.8
- C-H: CC(=O)[CH]O[SiH2]C(N)=O + [H] | 83.0
- C-C: C[C]=O + [CH2]O[SiH2]C(N)=O | 82.6
- C-Si: CC(=O)CO[SiH2] + N[C]=O | 81.5

**CSCC=COC(C)=O**

- C-H: CSCC=[C]OC(C)=O + [H] | 112.7
- C-H: CSC[C]=COC(C)=O + [H] | 111.5
- C-O: [CH]=CCSC + CC([O])=O | 100.7
- C-H: [CH2]C(=O)OC=CCSC + [H] | 98.3
- C-C: [CH2]SC + [CH]=COC(C)=O | 96.9
- C-C: CSCC=CO[C]=O + [CH3] | 94.7
- C-H: [CH2]SCC=COC(C)=O + [H] | 94.2
- C-H: CS[CH]C=COC(C)=O + [H] | 81.9
- C-S: [CH3] + CC(=O)OC=CC[S] | 75.1
- C-O: CSCC=C[O] + C[C]=O | 73.0
- C-S: C[S] + [CH2]C=COC(C)=O | 58.4

**Cc1cccc(C#N)c1S(C)(=O)=O**

- C-C: Cc1ccc[c]c1S(C)(=O)=O + [C]#N | 128.1
- C-H: Cc1cc[c]c(C#N)c1S(C)(=O)=O + [H] | 115.0
- C-H: Cc1c[c]cc(C#N)c1S(C)(=O)=O + [H] | 113.6
- C-H: Cc1[c]ccc(C#N)c1S(C)(=O)=O + [H] | 112.9
- C-H: [CH2]S(=O)(=O)c1c(C)cccc1C#N + [H] | 104.1
- C-C: [CH3] + CS(=O)(=O)c1[c]cccc1C#N | 102.9
- C-H: [CH2]c1cccc(C#N)c1S(C)(=O)=O + [H] | 91.1
- C-S: Cc1[c]c(C#N)ccc1 + C[S](=O)=O | 76.7
- C-S: Cc1cccc(C#N)c1[S](=O)=O + [CH3] | 70.3